Conformers, computed (gas phase, atoms numbered as in the SMILES, hydrogens last, ±0.4 kJ/mol)

**c1cc2c(c(NCCOc3ccc4ccccc4c3)c1)CCCC2**

{"conformer": "1", "shape": "C4-C5-N6-C7 159°; C5-N6-C7-C8 -66°; N6-C7-C8-O9 -64°; C7-C8-O9-C10 176°; C8-O9-C10-C11 -179°", "delta_e_kj_per_mol": 0.00}
{"conformer": "2", "shape": "C4-C5-N6-C7 159°; C5-N6-C7-C8 -166°; N6-C7-C8-O9 70°; C7-C8-O9-C10 -84°; C8-O9-C10-C11 154°", "delta_e_kj_per_mol": 3.58}
{"conformer": "3", "shape": "C4-C5-N6-C7 163°; C5-N6-C7-C8 -172°; N6-C7-C8-O9 55°; C7-C8-O9-C10 78°; C8-O9-C10-C11 -177°", "delta_e_kj_per_mol": 4.00}
{"conformer": "4", "shape": "C4-C5-N6-C7 -160°; C5-N6-C7-C8 66°; N6-C7-C8-O9 64°; C7-C8-O9-C10 -177°; C8-O9-C10-C11 0°", "delta_e_kj_per_mol": 6.71}
{"conformer": "5", "shape": "C4-C5-N6-C7 171°; C5-N6-C7-C8 180°; N6-C7-C8-O9 179°; C7-C8-O9-C10 178°; C8-O9-C10-C11 -179°", "delta_e_kj_per_mol": 7.31}

**c1cc2c(c(NCc3cnno3)n1)CNCC2**

{"conformer": "1", "shape": "C4-C5-N6-C7 -166°; C5-N6-C7-C8 71°; N6-C7-C8-C9 -96°", "delta_e_kj_per_mol": 0.00}
{"conformer": "2", "shape": "C4-C5-N6-C7 -167°; C5-N6-C7-C8 71°; N6-C7-C8-C9 -100°", "delta_e_kj_per_mol": 0.13}
{"conformer": "3", "shape": "C4-C5-N6-C7 167°; C5-N6-C7-C8 -73°; N6-C7-C8-C9 3°", "delta_e_kj_per_mol": 2.55}
{"conformer": "4", "shape": "C4-C5-N6-C7 169°; C5-N6-C7-C8 86°; N6-C7-C8-C9 5°", "delta_e_kj_per_mol": 4.01}
{"conformer": "5", "shape": "C4-C5-N6-C7 169°; C5-N6-C7-C8 180°; N6-C7-C8-C9 -128°", "delta_e_kj_per_mol": 4.33}

**c1cc2c(c(Nc3cccc4cnncc34)c1)CCCC2**

{"conformer": "1", "shape": "C4-C5-N6-C7 72°; C5-N6-C7-C8 2°", "delta_e_kj_per_mol": 0.00}
{"conformer": "2", "shape": "C4-C5-N6-C7 -75°; C5-N6-C7-C8 3°", "delta_e_kj_per_mol": 0.07}
{"conformer": "3", "shape": "C4-C5-N6-C7 -142°; C5-N6-C7-C8 13°", "delta_e_kj_per_mol": 2.47}
{"conformer": "4", "shape": "C4-C5-N6-C7 177°; C5-N6-C7-C8 117°", "delta_e_kj_per_mol": 3.23}
{"conformer": "5", "shape": "C4-C5-N6-C7 175°; C5-N6-C7-C8 119°", "delta_e_kj_per_mol": 4.88}

**c1cc2c(c(O[C@@H]3C[C@H]4SCC[C@@H]34)c1)NCC2**

{"conformer": "1", "shape": "C4-C5-O6-C7 179°; C5-O6-C7-C8 -74°", "delta_e_kj_per_mol": 0.00}
{"conformer": "2", "shape": "C4-C5-O6-C7 -173°; C5-O6-C7-C8 176°", "delta_e_kj_per_mol": 2.30}
{"conformer": "3", "shape": "C4-C5-O6-C7 -174°; C5-O6-C7-C8 180°", "delta_e_kj_per_mol": 3.02}
{"conformer": "4", "shape": "C4-C5-O6-C7 72°; C5-O6-C7-C8 175°", "delta_e_kj_per_mol": 3.43}
{"conformer": "5", "shape": "C4-C5-O6-C7 75°; C5-O6-C7-C8 178°", "delta_e_kj_per_mol": 3.49}